Reaction energies, calculated (gas phase, 298.15 K, machine-learned potential, ±3 kJ/mol):

reaction	type	ΔH (kJ/mol)	ΔG (kJ/mol)	log10 K
dimethyl sulfone (CS(C)(=O)=O) + Cc1cccc(C=[N+]=[N-])c1 ⇌ CS(=O)(=O)Cc1cccc(C=[N+]=[N-])c1 + methane (C)	reverse of the exchange of groups with methane	-16	-4	0.8
CS(=O)(=O)C(Cl)c1cccc(C=[N+]=[N-])c1 + hydrogen chloride (Cl) ⇌ CS(=O)(=O)Cc1cccc(C=[N+]=[N-])c1 + chlorine (ClCl)	reverse of the chlorination of a saturated carbon	100	97	-17.0
CS(=O)(=O)Cc1ccc(Cl)c(C=[N+]=[N-])c1 + hydrogen chloride (Cl) ⇌ CS(=O)(=O)Cc1cccc(C=[N+]=[N-])c1 + chlorine (ClCl)	reverse of the chlorination of the aromatic ring	121	118	-20.6
CS(=O)(=O)Cc1cc(Cl)cc(C=[N+]=[N-])c1 + hydrogen chloride (Cl) ⇌ CS(=O)(=O)Cc1cccc(C=[N+]=[N-])c1 + chlorine (ClCl)	reverse of the chlorination of the aromatic ring	121	118	-20.8
CS(=O)(=O)Cc1cccc(C=[N+]=[N-])c1[N+](=O)[O-] + water (O) ⇌ CS(=O)(=O)Cc1cccc(C=[N+]=[N-])c1 + nitric acid (O[N+](=O)[O-])	reverse of the nitration of the aromatic ring with nitric acid	106	97	-17.1
[N-]=[N+]=Cc1cccc(CS(=O)(=O)CCl)c1 + hydrogen chloride (Cl) ⇌ CS(=O)(=O)Cc1cccc(C=[N+]=[N-])c1 + chlorine (ClCl)	reverse of the chlorination of a saturated carbon	99	95	-16.6
diazomethane (C=[N+]=[N-]) + Cc1cccc(CS(C)(=O)=O)c1 ⇌ CS(=O)(=O)Cc1cccc(C=[N+]=[N-])c1 + methane (C)	reverse of the exchange of groups with methane	-30	-21	3.6
CS(=O)(=O)Cc1ccc([N+](=O)[O-])c(C=[N+]=[N-])c1 + water (O) ⇌ CS(=O)(=O)Cc1cccc(C=[N+]=[N-])c1 + nitric acid (O[N+](=O)[O-])	reverse of the nitration of the aromatic ring with nitric acid	114	106	-18.6
CS(=O)(=O)Cc1cc(OO)ccc1Cl + hydrogen chloride (Cl) ⇌ CS(=O)(=O)Cc1cccc(OO)c1 + chlorine (ClCl)	reverse of the chlorination of the aromatic ring	122	118	-20.7
O=S(=O)(CCl)Cc1cccc(OO)c1 + hydrogen chloride (Cl) ⇌ CS(=O)(=O)Cc1cccc(OO)c1 + chlorine (ClCl)	reverse of the chlorination of a saturated carbon	97	94	-16.4
CS(=O)(=O)Cc1cccc(OO)c1[N+](=O)[O-] + water (O) ⇌ CS(=O)(=O)Cc1cccc(OO)c1 + nitric acid (O[N+](=O)[O-])	reverse of the nitration of the aromatic ring with nitric acid	100	89	-15.6
CS(=O)(=O)C(Cl)c1cccc(OO)c1 + hydrogen chloride (Cl) ⇌ CS(=O)(=O)Cc1cccc(OO)c1 + chlorine (ClCl)	reverse of the chlorination of a saturated carbon	100	97	-17.0
CS(=O)(=O)Cc1cccc(O)c1 + water (O) ⇌ CS(=O)(=O)Cc1cccc(OO)c1 + hydrogen ([H][H])	reverse of the reduction of the hydroperoxide with hydrogen	334	342	-59.8
CS(=O)(=O)Cc1cccc(O)c1 + dimethyl sulfoxide (CS(C)=O) ⇌ CS(=O)(=O)Cc1cccc(OO)c1 + dimethyl sulfide (CSC)	reverse of the oxidation of dimethyl sulfide by the hydroperoxide	206	203	-35.6
CS(=O)(=O)Cc1cc(OO)ccc1[N+](=O)[O-] + water (O) ⇌ CS(=O)(=O)Cc1cccc(OO)c1 + nitric acid (O[N+](=O)[O-])	reverse of the nitration of the aromatic ring with nitric acid	116	108	-18.9
CS(=O)(=O)Cc1cc(Cl)cc(OO)c1 + hydrogen chloride (Cl) ⇌ CS(=O)(=O)Cc1cccc(OO)c1 + chlorine (ClCl)	reverse of the chlorination of the aromatic ring	120	117	-20.6
CS(=O)(=O)Cc1cc(Cl)cc(OS(=O)(=O)O)c1 + hydrogen chloride (Cl) ⇌ CS(=O)(=O)Cc1cccc(OS(=O)(=O)O)c1 + chlorine (ClCl)	reverse of the chlorination of the aromatic ring	117	115	-20.1
CS(=O)(=O)Cc1cccc(O)c1 + O=S(=O)(O)O ⇌ CS(=O)(=O)Cc1cccc(OS(=O)(=O)O)c1 + water (O)	reverse of the hydrolysis of the sulfonate or sulfate	-8	4	-0.8
dimethyl sulfone (CS(C)(=O)=O) + Cc1cccc(OS(=O)(=O)O)c1 ⇌ CS(=O)(=O)Cc1cccc(OS(=O)(=O)O)c1 + methane (C)	reverse of the exchange of groups with methane	-27	-8	1.5
CS(=O)(=O)C(Cl)c1cccc(OS(=O)(=O)O)c1 + hydrogen chloride (Cl) ⇌ CS(=O)(=O)Cc1cccc(OS(=O)(=O)O)c1 + chlorine (ClCl)	reverse of the chlorination of a saturated carbon	96	94	-16.4
CS(=O)(=O)Cc1cc(OS(=O)(=O)O)ccc1Cl + hydrogen chloride (Cl) ⇌ CS(=O)(=O)Cc1cccc(OS(=O)(=O)O)c1 + chlorine (ClCl)	reverse of the chlorination of the aromatic ring	121	119	-20.8
O=S(=O)(CCl)Cc1cccc(OS(=O)(=O)O)c1 + hydrogen chloride (Cl) ⇌ CS(=O)(=O)Cc1cccc(OS(=O)(=O)O)c1 + chlorine (ClCl)	reverse of the chlorination of a saturated carbon	80	83	-14.5
CS(=O)(=O)Cc1ccc([N+](=O)[O-])c(OS(=O)(=O)O)c1 + water (O) ⇌ CS(=O)(=O)Cc1cccc(OS(=O)(=O)O)c1 + nitric acid (O[N+](=O)[O-])	reverse of the nitration of the aromatic ring with nitric acid	100	95	-16.6
CS(=O)(=O)Cc1cccc(OS(=O)(=O)O)c1[N+](=O)[O-] + water (O) ⇌ CS(=O)(=O)Cc1cccc(OS(=O)(=O)O)c1 + nitric acid (O[N+](=O)[O-])	reverse of the nitration of the aromatic ring with nitric acid	89	83	-14.6
CS(=O)(=O)Oc1cc(C[N+](=O)[O-])ccc1Cl + hydrogen chloride (Cl) ⇌ CS(=O)(=O)Oc1cccc(C[N+](=O)[O-])c1 + chlorine (ClCl)	reverse of the chlorination of the aromatic ring	111	109	-19.0
CS(=O)(=O)O + O=[N+]([O-])Cc1cccc(O)c1 ⇌ CS(=O)(=O)Oc1cccc(C[N+](=O)[O-])c1 + water (O)	reverse of the hydrolysis of the sulfonate or sulfate	3	12	-2.1
CS(=O)(=O)Oc1cc(C[N+](=O)[O-])cc([N+](=O)[O-])c1 + water (O) ⇌ CS(=O)(=O)Oc1cccc(C[N+](=O)[O-])c1 + nitric acid (O[N+](=O)[O-])	reverse of the nitration of the aromatic ring with nitric acid	112	107	-18.8
nitromethane (C[N+](=O)[O-]) + Cc1cccc(OS(C)(=O)=O)c1 ⇌ CS(=O)(=O)Oc1cccc(C[N+](=O)[O-])c1 + methane (C)	reverse of the exchange of groups with methane	-10	5	-0.8
O=[N+]([O-])Cc1cccc(OS(=O)(=O)CCl)c1 + hydrogen chloride (Cl) ⇌ CS(=O)(=O)Oc1cccc(C[N+](=O)[O-])c1 + chlorine (ClCl)	reverse of the chlorination of a saturated carbon	87	84	-14.7
CS(=O)(=O)Oc1ccc([N+](=O)[O-])c(C[N+](=O)[O-])c1 + water (O) ⇌ CS(=O)(=O)Oc1cccc(C[N+](=O)[O-])c1 + nitric acid (O[N+](=O)[O-])	reverse of the nitration of the aromatic ring with nitric acid	106	98	-17.2
CS(=O)(=O)Oc1cccc(C(Cl)[N+](=O)[O-])c1 + hydrogen chloride (Cl) ⇌ CS(=O)(=O)Oc1cccc(C[N+](=O)[O-])c1 + chlorine (ClCl)	reverse of the chlorination of a saturated carbon	100	97	-17.0
CS(=O)(=O)Oc1cccc(C[N+](=O)[O-])c1Cl + hydrogen chloride (Cl) ⇌ CS(=O)(=O)Oc1cccc(C[N+](=O)[O-])c1 + chlorine (ClCl)	reverse of the chlorination of the aromatic ring	109	105	-18.4
CS(=O)(=O)Oc1cc(Cc2ccccc2)cc([N+](=O)[O-])c1 + water (O) ⇌ CS(=O)(=O)Oc1cccc(Cc2ccccc2)c1 + nitric acid (O[N+](=O)[O-])	reverse of the nitration of the aromatic ring with nitric acid	118	112	-19.7
CS(=O)(=O)Oc1cc(Cc2ccccc2)ccc1Cl + hydrogen chloride (Cl) ⇌ CS(=O)(=O)Oc1cccc(Cc2ccccc2)c1 + chlorine (ClCl)	reverse of the chlorination of the aromatic ring	113	110	-19.4
O=S(=O)(CCl)Oc1cccc(Cc2ccccc2)c1 + hydrogen chloride (Cl) ⇌ CS(=O)(=O)Oc1cccc(Cc2ccccc2)c1 + chlorine (ClCl)	reverse of the chlorination of a saturated carbon	94	89	-15.7
Cc1cccc(OS(C)(=O)=O)c1 + toluene (Cc1ccccc1) ⇌ CS(=O)(=O)Oc1cccc(Cc2ccccc2)c1 + methane (C)	reverse of the exchange of groups with methane	-14	4	-0.8
CS(=O)(=O)O + Oc1cccc(Cc2ccccc2)c1 ⇌ CS(=O)(=O)Oc1cccc(Cc2ccccc2)c1 + water (O)	reverse of the hydrolysis of the sulfonate or sulfate	-1	9	-1.5
CS(=O)(=O)Oc1cccc(Cc2ccccc2)c1[N+](=O)[O-] + water (O) ⇌ CS(=O)(=O)Oc1cccc(Cc2ccccc2)c1 + nitric acid (O[N+](=O)[O-])	reverse of the nitration of the aromatic ring with nitric acid	101	94	-16.4
CS(=O)(=O)Oc1cccc(C(Cl)c2ccccc2)c1 + hydrogen chloride (Cl) ⇌ CS(=O)(=O)Oc1cccc(Cc2ccccc2)c1 + chlorine (ClCl)	reverse of the chlorination of a saturated carbon	112	109	-19.1
CS(=O)(=O)Oc1cccc(Cc2cccc(Cl)c2)c1 + hydrogen chloride (Cl) ⇌ CS(=O)(=O)Oc1cccc(Cc2ccccc2)c1 + chlorine (ClCl)	reverse of the chlorination of the aromatic ring	124	120	-21.0
CS(=O)Cc1ccccc1 + carbon dioxide (O=C=O) ⇌ CS(=O)Cc1cccc(C(=O)O)c1	reverse of the loss of carbon dioxide	16	62	-10.8
CNC(=O)c1cccc(CS(C)=O)c1 + water (O) ⇌ CS(=O)Cc1cccc(C(=O)O)c1 + methylamine (CN)	reverse of the condensation of the acid with methylamine	30	27	-4.8
CS(=O)Cc1cc(Cl)cc(C(=O)O)c1 + hydrogen chloride (Cl) ⇌ CS(=O)Cc1cccc(C(=O)O)c1 + chlorine (ClCl)	reverse of the chlorination of the aromatic ring	120	118	-20.7
COC(=O)c1cccc(CS(C)=O)c1 + water (O) ⇌ CS(=O)Cc1cccc(C(=O)O)c1 + methanol (CO)	reverse of the esterification with methanol	22	17	-2.9
Cc1cccc(CS(C)=O)c1 + formic acid (O=CO) ⇌ CS(=O)Cc1cccc(C(=O)O)c1 + methane (C)	reverse of the exchange of groups with methane	-41	-29	5.1
CS(=O)Cc1cccc(C(=O)O)c1[N+](=O)[O-] + water (O) ⇌ CS(=O)Cc1cccc(C(=O)O)c1 + nitric acid (O[N+](=O)[O-])	reverse of the nitration of the aromatic ring with nitric acid	95	87	-15.2
CS(=O)C(Cl)c1cccc(C(=O)O)c1 + hydrogen chloride (Cl) ⇌ CS(=O)Cc1cccc(C(=O)O)c1 + chlorine (ClCl)	reverse of the chlorination of a saturated carbon	112	109	-19.0
O=C(O)c1cccc(CS(=O)CCl)c1 + hydrogen chloride (Cl) ⇌ CS(=O)Cc1cccc(C(=O)O)c1 + chlorine (ClCl)	reverse of the chlorination of a saturated carbon	102	98	-17.3
CS(=O)c1cc(Cl)cc(CC(N)=O)c1 + hydrogen chloride (Cl) ⇌ CS(=O)c1cccc(CC(N)=O)c1 + chlorine (ClCl)	reverse of the chlorination of the aromatic ring	119	117	-20.5
CS(=O)c1cccc(C(Cl)C(N)=O)c1 + hydrogen chloride (Cl) ⇌ CS(=O)c1cccc(CC(N)=O)c1 + chlorine (ClCl)	reverse of the chlorination of a saturated carbon	113	109	-19.0
CS(=O)c1cc(CC(N)=O)ccc1Cl + hydrogen chloride (Cl) ⇌ CS(=O)c1cccc(CC(N)=O)c1 + chlorine (ClCl)	reverse of the chlorination of the aromatic ring	120	116	-20.4
acetamide (CC(N)=O) + Cc1cccc(S(C)=O)c1 ⇌ CS(=O)c1cccc(CC(N)=O)c1 + methane (C)	reverse of the exchange of groups with methane	-11	6	-1.1
CS(=O)c1cccc(CC(N)=O)c1[N+](=O)[O-] + water (O) ⇌ CS(=O)c1cccc(CC(N)=O)c1 + nitric acid (O[N+](=O)[O-])	reverse of the nitration of the aromatic ring with nitric acid	114	102	-18.0
CCc1cccc(S(C)=O)c1 + formamide (NC=O) ⇌ CS(=O)c1cccc(CC(N)=O)c1 + methane (C)	reverse of the exchange of groups with methane	-35	-25	4.4
CS(=O)c1cccc(CC(=O)O)c1 + ammonia (N) ⇌ CS(=O)c1cccc(CC(N)=O)c1 + water (O)	reverse of the hydrolysis of the C(=O)-N bond	-7	-8	1.4
NC(=O)Cc1cccc(S(=O)CCl)c1 + hydrogen chloride (Cl) ⇌ CS(=O)c1cccc(CC(N)=O)c1 + chlorine (ClCl)	reverse of the chlorination of a saturated carbon	106	102	-17.9
CS(=O)c1cccc(CC=NO)c1 + water (O) ⇌ CS(=O)c1cccc(CC=O)c1 + hydroxylamine (NO)	reverse of the oxime formation	56	49	-8.5
CS(=O)c1cccc(CCO)c1 ⇌ CS(=O)c1cccc(CC=O)c1 + hydrogen ([H][H])	reverse of the hydrogenation of the C=O bond	77	39	-6.8
acetaldehyde (CC=O) + Cc1cccc(S(C)=O)c1 ⇌ CS(=O)c1cccc(CC=O)c1 + methane (C)	reverse of the exchange of groups with methane	-6	5	-1.0
CS(=O)c1cc(CC=O)ccc1[N+](=O)[O-] + water (O) ⇌ CS(=O)c1cccc(CC=O)c1 + nitric acid (O[N+](=O)[O-])	reverse of the nitration of the aromatic ring with nitric acid	119	109	-19.2
CS(=O)c1cccc(CC=O)c1Cl + hydrogen chloride (Cl) ⇌ CS(=O)c1cccc(CC=O)c1 + chlorine (ClCl)	reverse of the chlorination of the aromatic ring	123	118	-20.6
CS(=O)c1cc(Cl)cc(CC=O)c1 + hydrogen chloride (Cl) ⇌ CS(=O)c1cccc(CC=O)c1 + chlorine (ClCl)	reverse of the chlorination of the aromatic ring	119	117	-20.5
CN=CCc1cccc(S(C)=O)c1 + water (O) ⇌ CS(=O)c1cccc(CC=O)c1 + methylamine (CN)	reverse of the imine formation with methylamine	23	16	-2.8
formaldehyde (C=O) + CCc1cccc(S(C)=O)c1 ⇌ CS(=O)c1cccc(CC=O)c1 + methane (C)	reverse of the exchange of groups with methane	-40	-36	6.2
CSCc1cccc(C(C)O)c1 ⇌ CSCc1cccc(C(C)=O)c1 + hydrogen ([H][H])	reverse of the hydrogenation of the C=O bond	51	14	-2.5
ethane (CC) + CSCc1cccc(C=O)c1 ⇌ CSCc1cccc(C(C)=O)c1 + methane (C)	reverse of the exchange of groups with methane	-36	-33	5.8
CN=C(C)c1cccc(CSC)c1 + water (O) ⇌ CSCc1cccc(C(C)=O)c1 + methylamine (CN)	reverse of the imine formation with methylamine	-1	-6	1.1
CSCc1cccc(C(=O)CCl)c1 + hydrogen chloride (Cl) ⇌ CSCc1cccc(C(C)=O)c1 + chlorine (ClCl)	reverse of the chlorination of a saturated carbon	101	97	-17.0
CSCc1cccc(C(C)(O)C#N)c1 ⇌ CSCc1cccc(C(C)=O)c1 + hydrogen cyanide (C#N)	reverse of the addition of hydrogen cyanide to the carbonyl group	28	-19	3.3
CSCc1cc(C(C)=O)ccc1[N+](=O)[O-] + water (O) ⇌ CSCc1cccc(C(C)=O)c1 + nitric acid (O[N+](=O)[O-])	reverse of the nitration of the aromatic ring with nitric acid	112	105	-18.4
CSCc1cccc(C(C)(O)O)c1 ⇌ CSCc1cccc(C(C)=O)c1 + water (O)	reverse of the hydration of the carbonyl group	12	-38	6.6
CSCc1cccc(C(C)=O)c1Cl + hydrogen chloride (Cl) ⇌ CSCc1cccc(C(C)=O)c1 + chlorine (ClCl)	reverse of the chlorination of the aromatic ring	103	99	-17.3
dimethyl sulfide (CSC) + Cc1cccc(N[N+](=O)[O-])c1 ⇌ CSCc1cccc(N[N+](=O)[O-])c1 + methane (C)	reverse of the exchange of groups with methane	-17	-6	1.1
CSCc1cccc(N[N+](=O)[O-])c1[N+](=O)[O-] + water (O) ⇌ CSCc1cccc(N[N+](=O)[O-])c1 + nitric acid (O[N+](=O)[O-])	reverse of the nitration of the aromatic ring with nitric acid	105	96	-16.9
CSCc1cc(N[N+](=O)[O-])ccc1Cl + hydrogen chloride (Cl) ⇌ CSCc1cccc(N[N+](=O)[O-])c1 + chlorine (ClCl)	reverse of the chlorination of the aromatic ring	120	117	-20.5
CSCc1ccc(Cl)c(N[N+](=O)[O-])c1 + hydrogen chloride (Cl) ⇌ CSCc1cccc(N[N+](=O)[O-])c1 + chlorine (ClCl)	reverse of the chlorination of the aromatic ring	121	118	-20.7
O=[N+]([O-])Nc1cccc(CSCCl)c1 + hydrogen chloride (Cl) ⇌ CSCc1cccc(N[N+](=O)[O-])c1 + chlorine (ClCl)	reverse of the chlorination of a saturated carbon	118	113	-19.8
CSC(Cl)c1cccc(N[N+](=O)[O-])c1 + hydrogen chloride (Cl) ⇌ CSCc1cccc(N[N+](=O)[O-])c1 + chlorine (ClCl)	reverse of the chlorination of a saturated carbon	115	112	-19.6
CS(=O)Cc1cccc(N[N+](=O)[O-])c1 + water (O) ⇌ CSCc1cccc(N[N+](=O)[O-])c1 + hydrogen peroxide (OO)	reverse of the oxidation of the sulfur atom with hydrogen peroxide	221	214	-37.5
CSCc1cc(N[N+](=O)[O-])cc([N+](=O)[O-])c1 + water (O) ⇌ CSCc1cccc(N[N+](=O)[O-])c1 + nitric acid (O[N+](=O)[O-])	reverse of the nitration of the aromatic ring with nitric acid	121	114	-20.0
CSCc1cccc(O)c1Cl + hydrogen chloride (Cl) ⇌ CSCc1cccc(O)c1 + chlorine (ClCl)	reverse of the chlorination of the aromatic ring	128	124	-21.7
CSCc1ccc([N+](=O)[O-])c(O)c1 + water (O) ⇌ CSCc1cccc(O)c1 + nitric acid (O[N+](=O)[O-])	reverse of the nitration of the aromatic ring with nitric acid	142	134	-23.4
Oc1cccc(CSCCl)c1 + hydrogen chloride (Cl) ⇌ CSCc1cccc(O)c1 + chlorine (ClCl)	reverse of the chlorination of a saturated carbon	118	114	-19.9
CSCc1cc(O)cc(Cl)c1 + hydrogen chloride (Cl) ⇌ CSCc1cccc(O)c1 + chlorine (ClCl)	reverse of the chlorination of the aromatic ring	123	120	-21.1
CSC(Cl)c1cccc(O)c1 + hydrogen chloride (Cl) ⇌ CSCc1cccc(O)c1 + chlorine (ClCl)	reverse of the chlorination of a saturated carbon	118	115	-20.2
CS(=O)Cc1cccc(O)c1 + water (O) ⇌ CSCc1cccc(O)c1 + hydrogen peroxide (OO)	reverse of the oxidation of the sulfur atom with hydrogen peroxide	223	215	-37.7
dimethyl sulfide (CSC) + Cc1cccc(O)c1 ⇌ CSCc1cccc(O)c1 + methane (C)	reverse of the exchange of groups with methane	-17	-7	1.2
CSCc1cccc(O)c1[N+](=O)[O-] + water (O) ⇌ CSCc1cccc(O)c1 + nitric acid (O[N+](=O)[O-])	reverse of the nitration of the aromatic ring with nitric acid	125	115	-20.1
O=C(O)CCc1cccc(SCCl)c1 + hydrogen chloride (Cl) ⇌ CSc1cccc(CCC(=O)O)c1 + chlorine (ClCl)	reverse of the chlorination of a saturated carbon	114	108	-18.9
COC(=O)CCc1cccc(SC)c1 + water (O) ⇌ CSc1cccc(CCC(=O)O)c1 + methanol (CO)	reverse of the esterification with methanol	21	15	-2.6
CCCc1cccc(SC)c1 + formic acid (O=CO) ⇌ CSc1cccc(CCC(=O)O)c1 + methane (C)	reverse of the exchange of groups with methane	-44	-33	5.7
CS(=O)c1cccc(CCC(=O)O)c1 + water (O) ⇌ CSc1cccc(CCC(=O)O)c1 + hydrogen peroxide (OO)	reverse of the oxidation of the sulfur atom with hydrogen peroxide	212	206	-36.0
CSc1cccc(C(Cl)CC(=O)O)c1 + hydrogen chloride (Cl) ⇌ CSc1cccc(CCC(=O)O)c1 + chlorine (ClCl)	reverse of the chlorination of a saturated carbon	119	116	-20.4
CSc1cc(CCC(=O)O)ccc1[N+](=O)[O-] + water (O) ⇌ CSc1cccc(CCC(=O)O)c1 + nitric acid (O[N+](=O)[O-])	reverse of the nitration of the aromatic ring with nitric acid	105	99	-17.3
CSc1cccc(CCC(=O)O)c1Cl + hydrogen chloride (Cl) ⇌ CSc1cccc(CCC(=O)O)c1 + chlorine (ClCl)	reverse of the chlorination of the aromatic ring	117	114	-19.9
CSc1ccc([N+](=O)[O-])c(CCC(=O)O)c1 + water (O) ⇌ CSc1cccc(CCC(=O)O)c1 + nitric acid (O[N+](=O)[O-])	reverse of the nitration of the aromatic ring with nitric acid	125	117	-20.4